One bond to hydrogen stretched or pressed: calculated positions (nm) and forces (kJ/mol/nm, ±9); atoms in the order of the SMILES, hydrogens last

molecule                            bond    relaxed length (nm)  length (nm)  force on H, away from its neighbour (kJ/mol/nm)  energy above the relaxed shape (kJ/mol)
CN(C)[C@H]1CCC[C@@H](OP(=O)(O)O)C1  C8–H28  0.1090               0.1309       -3658                                            49.3
C=C(C)[C@H](O)/C=C\c1ccc(F)cc1      C3–H19  0.1091               0.1310       -3737                                            50.4

CN(C)[C@H]1CCC[C@@H](OP(=O)(O)O)C1

atom x y z Fx Fy Fz
C1 0.1658 0.1684 0.1221 -12 31 -20
N2 0.0377 0.1132 0.0776 11 -1 9
C3 -0.0705 0.1846 0.1459 -4 6 -12
C4 0.0240 0.1236 -0.0696 25 -38 27
C5 0.1360 0.0504 -0.1435 15 -1 -19
C6 0.1290 -0.1007 -0.1240 -40 61 73
C7 -0.0064 -0.1554 -0.1687 -185 -56 -95
C8 -0.1260 -0.0812 -0.1102 -2633 -903 -1458
O9 -0.1588 -0.1110 0.0272 -1 108 -327
P10 -0.0868 -0.2101 0.1278 -3 -95 88
O11 -0.0483 -0.3397 0.0733 6 8 -13
O12 -0.1952 -0.2201 0.2432 28 26 -38
O13 0.0252 -0.1239 0.1926 -24 6 -16
C14 -0.1098 0.0699 -0.1217 -211 -67 -72
H15 0.2481 0.1064 0.0879 15 -7 -7
H16 0.1804 0.2709 0.0857 -1 -18 7
H17 0.1676 0.1694 0.2308 -2 -3 17
H18 -0.0512 0.1833 0.2529 5 -1 3
H19 -0.1653 0.1346 0.1285 -5 4 2
H20 -0.0773 0.2888 0.1125 1 -13 3
H21 0.0292 0.2306 -0.0952 -21 -12 -5
H22 0.1236 0.0735 -0.2498 -1 -4 12
H23 0.2338 0.0891 -0.1156 10 2 5
H24 0.1481 -0.1267 -0.0198 6 2 -13
H25 0.2075 -0.1488 -0.1822 -3 -20 -17
H26 -0.0148 -0.2615 -0.1470 7 -17 -1
H27 -0.0149 -0.1426 -0.2771 4 -1 16
H28 -0.2326 -0.1165 -0.1774 2988 1005 1855
H29 -0.2397 -0.3050 0.2384 -5 -10 0
H30 0.0322 -0.0335 0.1465 9 15 -1
H31 -0.1139 0.0952 -0.2279 0 -4 9
H32 -0.1948 0.1189 -0.0747 23 -5 -15

C=C(C)[C@H](O)/C=C\c1ccc(F)cc1

atom x y z Fx Fy Fz
C1 0.2129 -0.1664 -0.0904 45 -12 -78
C2 0.1858 -0.1492 0.0390 -37 202 250
C3 0.2927 -0.1370 0.1433 -325 2710 1452
C4 0.0443 -0.1348 0.0901 2 -10 29
O5 0.0336 -0.2195 0.2050 8 -2 -20
C6 -0.0623 -0.1717 -0.0082 -21 -28 -15
C7 -0.1458 -0.0887 -0.0721 -2 -27 -13
C8 -0.1451 0.0583 -0.0692 17 26 7
C9 -0.2670 0.1268 -0.0725 -11 -9 -3
C10 -0.2722 0.2654 -0.0686 18 -3 -5
C11 -0.1529 0.3355 -0.0632 -23 -24 1
F12 -0.1569 0.4696 -0.0601 4 28 1
C13 -0.0302 0.2720 -0.0627 -18 -22 -2
C14 -0.0269 0.1331 -0.0661 10 -2 -4
H15 0.3152 -0.1725 -0.1249 6 14 -6
H16 0.1344 -0.1748 -0.1643 14 -14 30
H17 0.2834 -0.2167 0.2169 -30 194 116
H18 0.3916 -0.1414 0.0980 -19 171 85
H19 0.2811 -0.0237 0.2081 332 -3238 -1836
H20 0.0312 -0.0306 0.1218 12 3 -5
H21 -0.0535 -0.2057 0.2428 3 -1 0
H22 -0.0749 -0.2786 -0.0217 1 16 -1
H23 -0.2244 -0.1334 -0.1321 9 6 11
H24 -0.3592 0.0703 -0.0772 4 10 3
H25 -0.3659 0.3190 -0.0702 -5 2 1
H26 0.0604 0.3307 -0.0610 22 8 2
H27 0.0687 0.0826 -0.0698 -9 -1 2